**Calculated reaction enthalpies from bond strengths (gas phase, 298.15 K, bond dissociation enthalpies in kJ/mol, ±3 kJ/mol)**

COC(=O)C(O)Cc1ccc(F)cc1 + CCl (chloromethane) → COC(=O)C(C)(O)Cc1ccc(F)cc1 + Cl (hydrogen chloride): ΔH -49 kJ/mol
  broken: C-H in COC(=O)C(O)Cc1ccc(F)cc1 352, C-Cl in CCl (chloromethane) 350
  formed: C-C in COC(=O)C(C)(O)Cc1ccc(F)cc1 320, H-Cl in Cl (hydrogen chloride) 431